Molecules in contact (calculated, isolated molecules, best geometry found, against the relaxed molecules far apart, ±0.004 eV)

pair: energy gained on contact (eV); closest contact
- [SiH3]CCCCl with CC(C)=O: 0.185; H···O 2.35 Å

24
[SiH3]CCCCl and CC(C)=O, energy gained on contact 0.185 eV
Si -0.7185 -2.6179 -0.9079
C 0.9197 -2.7255 -0.0022
C 1.9910 -1.7360 -0.4638
C 1.6011 -0.2797 -0.3257
Cl 1.2794 0.1512 1.3897
H -1.5625 -3.7719 -0.5373
H -0.4847 -2.6462 -2.3680
H -1.4480 -1.3774 -0.5784
H 1.2961 -3.7429 -0.1312
H 0.7369 -2.6010 1.0674
H 2.2118 -1.8983 -1.5229
H 2.9193 -1.9070 0.0836
H 0.6944 -0.0267 -0.8687
H 2.4010 0.3783 -0.6510
C -2.1082 1.6205 0.8493
C -1.0354 2.2564 0.0058
C -0.3391 3.4551 0.5941
O -0.7411 1.8221 -1.0883
H -2.5271 0.7617 0.3347
H -1.6838 1.3088 1.8037
H -2.8928 2.3479 1.0613
H -1.0680 4.2056 0.9002
H 0.3508 3.8768 -0.1297
H 0.2079 3.1462 1.4853